A relaxed molecule: computed positions (Å); atoms in no particular order

| atom | x (Å) | y (Å) | z (Å) |
| --- | --- | --- | --- |
| C1 | 0.966 | 1.924 | 0.106 |
| C2 | 1.270 | 1.793 | 2.491 |
| C3 | 1.270 | 2.536 | 1.319 |
| C4 | 2.151 | -1.966 | -1.857 |
| C5 | 0.661 | 0.570 | 0.062 |
| H6 | -4.063 | -1.252 | -0.380 |
| H7 | 0.966 | 2.505 | -0.808 |
| H8 | 0.425 | -1.229 | 1.202 |
| C9 | 0.330 | -0.098 | -1.267 |
| C10 | -3.497 | -1.659 | -1.215 |
| H11 | -3.471 | -2.743 | -1.114 |
| C12 | 1.325 | -1.129 | -1.600 |
| H13 | 0.967 | -0.149 | 3.358 |
| C14 | -2.145 | -1.111 | -1.239 |
| H15 | 1.505 | 3.592 | 1.344 |
| H16 | -4.025 | -1.417 | -2.135 |
| H17 | 0.376 | 0.669 | -2.044 |
| H18 | 1.506 | 2.267 | 3.433 |
| C19 | 0.664 | -0.174 | 1.239 |
| C20 | 0.967 | 0.434 | 2.448 |
| H21 | 2.878 | -2.705 | -2.084 |
| C22 | -1.028 | -0.660 | -1.261 |

Bonds of each atom but hydrogen, with their lengths:
C1: C3 1.392, C5 1.389, H7 1.083
C2: C3 1.388, H18 1.081, C20 1.393
C3: C1 1.392, C2 1.388, H15 1.082
C4: C12 1.204, H21 1.061
C5: C1 1.389, C9 1.524, C19 1.392
C9: C5 1.524, C12 1.471, H17 1.093, C22 1.470
C10: H6 1.088, H11 1.089, C14 1.459, H16 1.088
C12: C4 1.204, C9 1.471
C14: C10 1.459, C22 1.205
C19: C5 1.392, H8 1.082, C20 1.387
C20: C2 1.393, H13 1.081, C19 1.387
C22: C9 1.470, C14 1.205

Triple bonds: C4#C12, C14#C22
Aromatic bonds: C1:C3, C1:C5, C2:C3, C2:C20, C5:C19, C19:C20

SMILES: C#C[C@@H](C#CC)c1ccccc1

Atoms in the order of the SMILES: C4, C12, C9, C22, C14, C10, C5, C1, C3, C2, C20, C19